Computed reaction thermochemistry (gas phase, 298.15 K, ±0.6 to 1.3 kcal/mol):

| reaction | heat of reaction (kcal/mol) | ΔG (kcal/mol) | log10 K |
| --- | --- | --- | --- |
| CP(CC(F)F)c1ccc(NC(=O)c2nnc3nn[nH]c3n2)cc1 + methane (C) → CC(F)F + CP(C)c1ccc(NC(=O)c2nnc3nn[nH]c3n2)cc1 | 0.7 | -2.0 | 1.5 |
| C=CCCC(C=C)P(C)C + water (O) → C=CCCC(CCO)P(C)C | -6.4 | 5.2 | -3.8 |
| NC(=O)SC1(C(F)F)CCCO1 + hydrogen peroxide (OO) → NC(=O)S(=O)C1(C(F)F)CCCO1 + water (O) | -49.3 | -47.9 | 35.1 |
| C#CC1CC(=O)N(C#N)C1 + chlorine (ClCl) → C#CC1CN(C#N)C(=O)C1Cl + hydrogen chloride (Cl) | -24.3 | -23.8 | 17.4 |
| O=S(=O)(c1ccc2ccccc2c1)c1cc2nccnc2nn1 + nitric acid (O[N+](=O)[O-]) → O=[N+]([O-])c1cc2ccccc2cc1S(=O)(=O)c1cc2nccnc2nn1 + water (O) | -24.0 | -22.1 | 16.2 |
| NCc1c[nH]c2cc(Cl)ccc12 + chlorine (ClCl) → NC(Cl)c1c[nH]c2cc(Cl)ccc12 + hydrogen chloride (Cl) | -35.3 | -34.1 | 25.0 |
| CC(=O)COC(=O)C(O)S(C)(=O)=O → CC(=O)COC(=O)C(=O)S(C)(=O)=O + hydrogen ([H][H]) | 31.7 | 21.9 | -16.0 |
| COC(=O)N1CCC(SC)C1 + water (O) → methanol (CO) + CSC1CCN(C(=O)O)C1 | 4.3 | 2.6 | -1.9 |